## Bond strengths (computed, isolated molecules, 298.15 K, some bonds left out, ±0.02 eV)

### CC(=O)CNC(=O)NCC#N

bond,radicals formed,bond dissociation enthalpy (eV)
C-C,C[C]=O + [CH2]NC(=O)NCC#N,3.444
C-N,CC(=O)CNC([NH])=O + [CH2]C#N,3.525
C-H,CC(=O)[CH]NC(=O)NCC#N + [H],3.533
C-H,CC(=O)CNC(=O)N[CH]C#N + [H],3.661
C-C,[CH3] + N#CCNC(=O)NC[C]=O,3.788
C-N,[CH2]C(C)=O + N#CCNC([NH])=O,3.830
C-N,CC(=O)CN[C]=O + N#CC[NH],4.134
C-H,[CH2]C(=O)CNC(=O)NCC#N + [H],4.178
C-N,CC(=O)C[NH] + N#CCN[C]=O,4.225
N-H,CC(=O)CNC(=O)[N]CC#N + [H],4.476
N-H,CC(=O)C[N]C(=O)NCC#N + [H],4.593
C-C,[CH2]NC(=O)NCC(C)=O + [C]#N,4.817

### CC(=O)CNC(=O)NCC(=O)O

bond,radicals formed,bond dissociation enthalpy (eV)
C-C,C[C]=O + [CH2]NC(=O)NCC(=O)O,3.416
C-H,CC(=O)[CH]NC(=O)NCC(=O)O + [H],3.475
C-H,CC(=O)CNC(=O)N[CH]C(=O)O + [H],3.583
C-C,[CH2]NC(=O)NCC(C)=O + O=[C]O,3.746
C-C,[CH3] + O=[C]CNC(=O)NCC(=O)O,3.755
C-N,[CH2]C(C)=O + [NH]C(=O)NCC(=O)O,3.778
C-N,CC(=O)CNC([NH])=O + [CH2]C(=O)O,3.790
C-N,CC(=O)CN[C]=O + [NH]CC(=O)O,4.121
C-N,CC(=O)C[NH] + O=[C]NCC(=O)O,4.163
C-H,[CH2]C(=O)CNC(=O)NCC(=O)O + [H],4.183
N-H,CC(=O)CNC(=O)[N]CC(=O)O + [H],4.492
N-H,CC(=O)C[N]C(=O)NCC(=O)O + [H],4.578
C-O,CC(=O)CNC(=O)NC[C]=O + [OH],4.757
O-H,CC(=O)CNC(=O)NCC([O])=O + [H],4.798

### CC(=O)CNC(=O)NCCO

bond,radicals formed,bond dissociation enthalpy (eV)
C-C,C[C]=O + [CH2]NC(=O)NCCO,3.384
C-H,CC(=O)[CH]NC(=O)NCCO + [H],3.468
C-C,[CH2]NC(=O)NCC(C)=O + [CH2]O,3.550
C-C,[CH3] + O=[C]CNC(=O)NCCO,3.740
C-N,[CH2]C(C)=O + [NH]C(=O)NCCO,3.754
C-H,CC(=O)CNC(=O)NC[CH]O + [H],4.007
C-N,CC(=O)CNC([NH])=O + [CH2]CO,4.030
C-H,CC(=O)CNC(=O)N[CH]CO + [H],4.037
C-N,CC(=O)CN[C]=O + [NH]CCO,4.090
C-N,CC(=O)C[NH] + O=[C]NCCO,4.137
C-O,[CH2]CNC(=O)NCC(C)=O + [OH],4.167
C-H,[CH2]C(=O)CNC(=O)NCCO + [H],4.195
N-H,CC(=O)CNC(=O)[N]CCO + [H],4.469
N-H,CC(=O)C[N]C(=O)NCCO + [H],4.486
O-H,CC(=O)CNC(=O)NCC[O] + [H],4.585

### CC(=O)CNC(=O)NCN

bond,radicals formed,bond dissociation enthalpy (eV)
C-C,C[C]=O + [CH2]NC(=O)NCN,3.365
C-H,CC(=O)[CH]NC(=O)NCN + [H],3.410
C-N,[CH2]NC(=O)NCC(C)=O + [NH2],3.560
C-N,[CH2]C(C)=O + [NH]C(=O)NCN,3.691
C-C,[CH3] + NCNC(=O)NC[C]=O,3.709
C-N,CC(=O)CNC([NH])=O + [CH2]N,3.760
C-H,CC(=O)CNC(=O)N[CH]N + [H],3.968
C-N,CC(=O)CN[C]=O + [NH]CN,4.072
C-N,CC(=O)C[NH] + NCN[C]=O,4.079
C-H,[CH2]C(=O)CNC(=O)NCN + [H],4.128
N-H,CC(=O)CNC(=O)NC[NH] + [H],4.376
N-H,CC(=O)CNC(=O)[N]CN + [H],4.424
N-H,CC(=O)C[N]C(=O)NCN + [H],4.456

### CC(=O)CNC(=O)NO

bond,radicals formed,bond dissociation enthalpy (eV)
N-O,CC(=O)CNC([NH])=O + [OH],2.902
O-H,CC(=O)CNC(=O)N[O] + [H],3.264
C-N,CC(=O)CN[C]=O + [NH]O,3.355
C-C,C[C]=O + [CH2]NC(=O)NO,3.409
N-H,CC(=O)CNC(=O)[N]O + [H],3.514
C-H,CC(=O)[CH]NC(=O)NO + [H],3.535
C-C,[CH3] + O=[C]CNC(=O)NO,3.767
C-H,[CH2]C(=O)CNC(=O)NO + [H],4.178
N-H,CC(=O)C[N]C(=O)NO + [H],4.553

### CC(=O)CNC(=O)Nc1ccc(N)cc1

bond,radicals formed,bond dissociation enthalpy (eV)
C-N,CC(=O)CN[C]=O + [NH]c1ccc(N)cc1,3.392
C-C,C[C]=O + [CH2]NC(=O)Nc1ccc(N)cc1,3.405
C-H,CC(=O)[CH]NC(=O)Nc1ccc(N)cc1 + [H],3.450
C-N,[CH2]C(C)=O + [NH]C(=O)Nc1ccc(N)cc1,3.656
C-C,[CH3] + Nc1ccc(NC(=O)NC[C]=O)cc1,3.720
N-H,CC(=O)CNC(=O)[N]c1ccc(N)cc1 + [H],3.780
N-H,CC(=O)CNC(=O)Nc1ccc([NH])cc1 + [H],3.834
C-N,CC(=O)C[NH] + Nc1ccc(N[C]=O)cc1,4.111
C-H,[CH2]C(=O)CNC(=O)Nc1ccc(N)cc1 + [H],4.169
N-H,CC(=O)C[N]C(=O)Nc1ccc(N)cc1 + [H],4.406
C-N,CC(=O)CNC(=O)Nc1cc[c]cc1 + [NH2],4.525
C-N,CC(=O)CNC([NH])=O + Nc1cc[c]cc1,4.586
C-H,CC(=O)CNC(=O)Nc1c[c]c(N)cc1 + [H],4.909
C-H,CC(=O)CNC(=O)Nc1[c]cc(N)cc1 + [H],4.912